# Computed conformers (isolated molecules, atoms numbered as in the SMILES, hydrogens last, machine-learned potential, ±0.4 kJ/mol)

## COC[C@@H](C)OC(=O)C[C@H]1CO1

{"conformer": "1", "shape": "C1-O2-C3-C4 -77°; O2-C3-C4-C5 -177°; C3-C4-O6-C7 98°; C4-O6-C7-O8 8°; O6-C7-C9-C10 -168°", "relative_energy_kj_per_mol": 0.00}
{"conformer": "2", "shape": "C1-O2-C3-C4 178°; O2-C3-C4-C5 171°; C3-C4-O6-C7 152°; C4-O6-C7-O8 1°; O6-C7-C9-C10 176°", "relative_energy_kj_per_mol": 0.74}
{"conformer": "3", "shape": "C1-O2-C3-C4 176°; O2-C3-C4-C5 63°; C3-C4-O6-C7 84°; C4-O6-C7-O8 -1°; O6-C7-C9-C10 177°", "relative_energy_kj_per_mol": 0.85}
{"conformer": "4", "shape": "C1-O2-C3-C4 178°; O2-C3-C4-C5 63°; C3-C4-O6-C7 155°; C4-O6-C7-O8 -2°; O6-C7-C9-C10 168°", "relative_energy_kj_per_mol": 1.23}
{"conformer": "5", "shape": "C1-O2-C3-C4 -177°; O2-C3-C4-C5 -53°; C3-C4-O6-C7 79°; C4-O6-C7-O8 2°; O6-C7-C9-C10 64°", "relative_energy_kj_per_mol": 1.49}

## COC[C@@H](C)OC(=O)CNC(C)=O

{"conformer": "1", "shape": "C1-O2-C3-C4 -79°; O2-C3-C4-C5 -175°; C3-C4-O6-C7 97°; C4-O6-C7-O8 8°; O6-C7-C9-N10 -178°", "relative_energy_kj_per_mol": 0.00}
{"conformer": "2", "shape": "C1-O2-C3-C4 -177°; O2-C3-C4-C5 -52°; C3-C4-O6-C7 80°; C4-O6-C7-O8 1°; O6-C7-C9-N10 -179°", "relative_energy_kj_per_mol": 0.97}
{"conformer": "3", "shape": "C1-O2-C3-C4 -178°; O2-C3-C4-C5 -54°; C3-C4-O6-C7 79°; C4-O6-C7-O8 1°; O6-C7-C9-N10 179°", "relative_energy_kj_per_mol": 1.00}
{"conformer": "4", "shape": "C1-O2-C3-C4 178°; O2-C3-C4-C5 176°; C3-C4-O6-C7 118°; C4-O6-C7-O8 5°; O6-C7-C9-N10 -178°", "relative_energy_kj_per_mol": 1.72}
{"conformer": "5", "shape": "C1-O2-C3-C4 -77°; O2-C3-C4-C5 -177°; C3-C4-O6-C7 98°; C4-O6-C7-O8 7°; O6-C7-C9-N10 -171°", "relative_energy_kj_per_mol": 3.10}